Reaction energies (computed, isolated molecules, 298.15 K, ±0.6 kcal/mol):

reaction                                                                    type                                          reaction enthalpy (kcal/mol)
NCC1CC(CO)CO1 + methane, C → CC1COC(CN)C1 + methanol, CO                    exchange of groups with methane               8.0
NCC1CC(CO)CO1 → NCC1CC(C=O)CO1 + hydrogen, [H][H]                           loss of hydrogen from the alcohol             18.7
CC1C=C1 + chlorine, ClCl → CC1(Cl)C=C1 + hydrogen chloride, Cl              chlorination of a saturated carbon            -34.9
CC1C=C1 + hydrogen bromide, Br → CC1CC1Br                                   addition of hydrogen bromide to the C=C bond  -40.5
NNC1CCNCN1 + chlorine, ClCl → NNC1CC(Cl)NCN1 + hydrogen chloride, Cl        chlorination of a saturated carbon            -35.4
NNC1CCNCN1 + chlorine, ClCl → NNC1(Cl)CCNCN1 + hydrogen chloride, Cl        chlorination of a saturated carbon            -37.8
COC(O)CC1CO1 + chlorine, ClCl → COC(O)CC1(Cl)CO1 + hydrogen chloride, Cl    chlorination of a saturated carbon            -31.1
COC(O)CC1CO1 + water, O → COC(O)CC(O)CO                                     opening of the epoxide with water             -22.9
Cc1ccc(Cl)nc1 + chlorine, ClCl → ClCc1ccc(Cl)nc1 + hydrogen chloride, Cl    chlorination of a saturated carbon            -26.4
Cc1ccc(Cl)nc1 + chlorine, ClCl → Cc1cnc(Cl)c(Cl)c1 + hydrogen chloride, Cl  chlorination of the aromatic ring             -26.7
C=CCC1C=CCOO1 + hydrogen, [H][H] → C=CCC1CCCOO1                             hydrogenation of the C=C bond                 -30.1
C=CCC1C=CCOO1 + hydrogen, [H][H] → CCCC1C=CCOO1                             hydrogenation of the C=C bond                 -30.3
C#CCC=COC + 1,3-butadiene, C=CC=C → C#CCC1CC=CCC1OC                         Diels-Alder reaction with 1,3-butadiene       -39.7
C#CCC=COC + methane, C → ethylacetylene, C#CCC + methyl vinyl ether, C=COC  exchange of groups with methane               2.6
NC(=S)CCF + chlorine, ClCl → NC(=S)CC(F)Cl + hydrogen chloride, Cl          chlorination of a saturated carbon            -30.1
NC(=S)CCF + chlorine, ClCl → NC(=S)C(Cl)CF + hydrogen chloride, Cl          chlorination of a saturated carbon            -27.6